## Calculated electron affinities of radicals (gas phase, 298.15 K, ±0.5 kcal/mol)

radical,anion,electron affinity (kcal/mol)
Cc1c[nH]c(C([NH])=O)n1,Cc1c[nH]c(C([NH-])=O)n1,72.0